**Enthalpies of homolysis, calculated (isolated molecules, 298.15 K, ±0.5 kcal/mol)**

COC(=O)CSCC(=O)OC:

{"bond": "C-S", "radicals_formed": "[CH2]C(=O)OC + COC(=O)C[S]", "enthalpy_of_homolysis_kcal_per_mol": 70.5}
{"bond": "C-C", "radicals_formed": "CO[C]=O + [CH2]SCC(=O)OC", "enthalpy_of_homolysis_kcal_per_mol": 85.9}
{"bond": "C-O", "radicals_formed": "[CH3] + COC(=O)CSCC([O])=O", "enthalpy_of_homolysis_kcal_per_mol": 86.1}
{"bond": "C-H", "radicals_formed": "COC(=O)[CH]SCC(=O)OC + [H]", "enthalpy_of_homolysis_kcal_per_mol": 87.9}
{"bond": "C-O", "radicals_formed": "C[O] + COC(=O)CSC[C]=O", "enthalpy_of_homolysis_kcal_per_mol": 99.2}
{"bond": "C-H", "radicals_formed": "[CH2]OC(=O)CSCC(=O)OC + [H]", "enthalpy_of_homolysis_kcal_per_mol": 99.7}

COC(=O)CSCC(C)(C)C:

{"bond": "C-S", "radicals_formed": "[CH2]C(=O)OC + CC(C)(C)C[S]", "enthalpy_of_homolysis_kcal_per_mol": 68.1}
{"bond": "C-S", "radicals_formed": "COC(=O)C[S] + [CH2]C(C)(C)C", "enthalpy_of_homolysis_kcal_per_mol": 75.9}
{"bond": "C-C", "radicals_formed": "[CH2]SCC(=O)OC + C[C](C)C", "enthalpy_of_homolysis_kcal_per_mol": 80.4}
{"bond": "C-O", "radicals_formed": "[CH3] + CC(C)(C)CSCC([O])=O", "enthalpy_of_homolysis_kcal_per_mol": 83.7}
{"bond": "C-C", "radicals_formed": "CO[C]=O + [CH2]SCC(C)(C)C", "enthalpy_of_homolysis_kcal_per_mol": 85.1}
{"bond": "C-C", "radicals_formed": "COC(=O)CSC[C](C)C + [CH3]", "enthalpy_of_homolysis_kcal_per_mol": 85.3}
{"bond": "C-H", "radicals_formed": "COC(=O)[CH]SCC(C)(C)C + [H]", "enthalpy_of_homolysis_kcal_per_mol": 85.8}
{"bond": "C-H", "radicals_formed": "COC(=O)CS[CH]C(C)(C)C + [H]", "enthalpy_of_homolysis_kcal_per_mol": 94.2}
{"bond": "C-H", "radicals_formed": "[CH2]OC(=O)CSCC(C)(C)C + [H]", "enthalpy_of_homolysis_kcal_per_mol": 99.5}
{"bond": "C-O", "radicals_formed": "C[O] + CC(C)(C)CSC[C]=O", "enthalpy_of_homolysis_kcal_per_mol": 100.0}
{"bond": "C-H", "radicals_formed": "[CH2]C(C)(C)CSCC(=O)OC + [H]", "enthalpy_of_homolysis_kcal_per_mol": 102.2}